**Bond dissociation enthalpy by substituent (computed, isolated molecules, 298.15 K, machine-learned potential, ±0.02 eV)**

substituent	molecule	product	bond dissociation enthalpy (eV)
fluoro	OCCOCF	[CH2]CO + [O]CF	3.716
amino	NCOCCO	NC[O] + [CH2]CO	3.753
methylthio	CSCOCCO	CSC[O] + [CH2]CO	3.755
acetyl	CC(=O)COCCO	CC(=O)C[O] + [CH2]CO	3.758
dimethylamino	CN(C)COCCO	CN(C)C[O] + [CH2]CO	3.765
hydroxy	OCCOCO	[CH2]CO + [O]CO	3.767
tert-butyl	CC(C)(C)COCCO	CC(C)(C)C[O] + [CH2]CO	3.770
H	COCCO	C[O] + [CH2]CO	3.789
methoxy	COCOCCO	COC[O] + [CH2]CO	3.793
ethyl	CCCOCCO	CCC[O] + [CH2]CO	3.794
chloro	OCCOCCl	[CH2]CO + [O]CCl	3.794
mercapto	OCCOCS	[CH2]CO + [O]CS	3.796
4-nitrophenyl	O=[N+]([O-])c1ccc(COCCO)cc1	[O]Cc1ccc([N+](=O)[O-])cc1 + [CH2]CO	3.801
bromo	OCCOCBr	[CH2]CO + [O]CBr	3.804
vinyl	C=CCOCCO	C=CC[O] + [CH2]CO	3.806
phenyl	OCCOCc1ccccc1	[CH2]CO + [O]Cc1ccccc1	3.806
trifluoromethyl	OCCOCC(F)(F)F	[CH2]CO + [O]CC(F)(F)F	3.816
acetamido	CC(=O)NCOCCO	CC(=O)NC[O] + [CH2]CO	3.823
carboxy	O=C(O)COCCO	[O]CC(=O)O + [CH2]CO	3.842
ethynyl	C#CCOCCO	C#CC[O] + [CH2]CO	3.844

substituent	molecule	product	bond dissociation enthalpy (eV)
dihydroxyboryl	O=[N+]([O-])c1ccc(B(O)O)cc1	O=[N+]([O-])c1c[c]c(B(O)O)cc1 + [H]	4.814
tert-butyl	CC(C)(C)c1ccc([N+](=O)[O-])cc1	CC(C)(C)c1[c]cc([N+](=O)[O-])cc1 + [H]	4.859
cyclopropyl	O=[N+]([O-])c1ccc(C2CC2)cc1	O=[N+]([O-])c1c[c]c(C2CC2)cc1 + [H]	4.891
vinyl	C=Cc1ccc([N+](=O)[O-])cc1	C=Cc1[c]cc([N+](=O)[O-])cc1 + [H]	4.893
methyl	Cc1ccc([N+](=O)[O-])cc1	Cc1[c]cc([N+](=O)[O-])cc1 + [H]	4.913
fluoromethyl	O=[N+]([O-])c1ccc(CF)cc1	O=[N+]([O-])c1c[c]c(CF)cc1 + [H]	4.916
allyl	C=CCc1ccc([N+](=O)[O-])cc1	C=CCc1[c]cc([N+](=O)[O-])cc1 + [H]	4.924
mercapto	O=[N+]([O-])c1ccc(S)cc1	O=[N+]([O-])c1c[c]c(S)cc1 + [H]	4.925
acetamido	CC(=O)Nc1ccc([N+](=O)[O-])cc1	CC(=O)Nc1[c]cc([N+](=O)[O-])cc1 + [H]	4.928
amino	Nc1ccc([N+](=O)[O-])cc1	Nc1[c]cc([N+](=O)[O-])cc1 + [H]	4.944
hydroxy	O=[N+]([O-])c1ccc(O)cc1	O=[N+]([O-])c1c[c]c(O)cc1 + [H]	4.947
formyl	O=Cc1ccc([N+](=O)[O-])cc1	O=Cc1[c]cc([N+](=O)[O-])cc1 + [H]	4.949
carboxy	O=C(O)c1ccc([N+](=O)[O-])cc1	O=C(O)c1[c]cc([N+](=O)[O-])cc1 + [H]	4.972
ethynyl	C#Cc1ccc([N+](=O)[O-])cc1	C#Cc1[c]cc([N+](=O)[O-])cc1 + [H]	4.977
bromo	O=[N+]([O-])c1ccc(Br)cc1	O=[N+]([O-])c1c[c]c(Br)cc1 + [H]	4.979
trifluoromethyl	O=[N+]([O-])c1ccc(C(F)(F)F)cc1	O=[N+]([O-])c1c[c]c(C(F)(F)F)cc1 + [H]	4.987
methylsulfonyl	CS(=O)(=O)c1ccc([N+](=O)[O-])cc1	CS(=O)(=O)c1[c]cc([N+](=O)[O-])cc1 + [H]	4.992
cyano	N#Cc1ccc([N+](=O)[O-])cc1	N#Cc1[c]cc([N+](=O)[O-])cc1 + [H]	5.003
fluoro	O=[N+]([O-])c1ccc(F)cc1	O=[N+]([O-])c1c[c]c(F)cc1 + [H]	5.034
nitro	O=[N+]([O-])c1ccc([N+](=O)[O-])cc1	O=[N+]([O-])c1[c]cc([N+](=O)[O-])cc1 + [H]	5.046

substituent	molecule	product	bond dissociation enthalpy (eV)
acetoxy	CC(=O)OCC(CC=O)OC(F)(F)F	[CH2]C(COC(C)=O)OC(F)(F)F + [CH]=O	3.596
ethynyl	C#CCC(CC=O)OC(F)(F)F	C#CCC([CH2])OC(F)(F)F + [CH]=O	3.617
ethyl	CCCC(CC=O)OC(F)(F)F	[CH2]C(CCC)OC(F)(F)F + [CH]=O	3.643
hydroxymethyl	O=CCC(CCO)OC(F)(F)F	[CH]=O + [CH2]C(CCO)OC(F)(F)F	3.654
H	CC(CC=O)OC(F)(F)F	[CH2]C(C)OC(F)(F)F + [CH]=O	3.655
isopropenyl	C=C(C)CC(CC=O)OC(F)(F)F	[CH2]C(CC(=C)C)OC(F)(F)F + [CH]=O	3.662
4-methylphenyl	Cc1ccc(CC(CC=O)OC(F)(F)F)cc1	[CH2]C(Cc1ccc(C)cc1)OC(F)(F)F + [CH]=O	3.671